Computed reaction enthalpies from bond strengths (isolated molecules, 298.15 K, bond dissociation enthalpies in kcal/mol, ±0.5 kcal/mol)

COCc1cc[nH]c(=O)c1 + Cl → COCc1cc[nH]c(=O)c1Cl + [H][H]: ΔH 16.3 kcal/mol
  broken: C-H in COCc1cc[nH]c(=O)c1 115.9, Cl-H in Cl 103.0
  formed: C-Cl in COCc1cc[nH]c(=O)c1Cl 98.5, H-H in [H][H] 104.1

C=CCC=CC(=O)CN(C)C + F → CN(C)CC(=O)C=CCF + C=C: ΔH 14.4 kcal/mol
  broken: C-C in C=CCC=CC(=O)CN(C)C 82.4, F-H in F 136.3
  formed: C-F in CN(C)CC(=O)C=CCF 93.8, C-H in C=C 110.5

CC(CCCc1ccccc1)[N+](=O)[O-] + S → CC(CCS)[N+](=O)[O-] + Cc1ccccc1: ΔH 4.2 kcal/mol
  broken: C-C in CC(CCCc1ccccc1)[N+](=O)[O-] 78.4, S-H in S 90.9
  formed: C-S in CC(CCS)[N+](=O)[O-] 75.6, C-H in Cc1ccccc1 89.5